Geometry (computed, isolated molecules, Å, at the energy minimum)

22
C6H14N2
C 2.112 0.834 0.318
H -3.380 1.128 -0.962
H 2.437 -1.252 1.921
H 1.107 -0.824 -1.534
H 2.628 1.069 1.247
C 1.935 -1.466 0.978
H -1.057 0.238 -1.971
H -1.176 2.040 -0.202
H -1.074 0.796 1.039
H -3.260 -0.156 0.242
N -0.736 -1.338 -0.491
N 1.216 -0.287 0.532
C -0.811 0.074 -0.927
H 1.536 1.706 0.010
H -0.864 -1.959 -1.280
H 1.224 -2.275 1.134
H 2.693 -1.794 0.249
C 0.493 -0.570 -0.665
H -3.450 1.522 0.754
H 2.869 0.628 -0.455
C -2.978 0.872 0.019
C -1.462 1.015 0.046
SMILES: CC[C@@H]1N[C@@H]1N(C)C

18
C5H8F3NO
C 0.556 0.813 -0.614
H 2.524 0.715 0.163
N -0.243 1.734 0.221
C 2.020 -1.210 -0.682
F -2.622 0.716 1.765
C 1.656 0.059 0.077
H -0.542 2.557 -0.287
F -2.479 -1.421 2.002
H 1.332 -0.177 1.088
F -3.327 -0.578 0.210
C -2.370 -0.431 1.137
O -1.139 -0.477 0.600
H -1.609 0.635 -1.098
H 0.768 1.124 -1.631
H 1.164 -1.882 -0.740
H 2.832 -1.740 -0.187
H 2.339 -0.984 -1.699
C -0.858 0.548 -0.325
SMILES: CC[C@@H]1N[C@@H]1OC(F)(F)F

18
C5H8F3NO
H -0.631 1.731 -1.861
H -2.001 0.773 -0.072
O 1.535 -0.539 -1.517
C -1.235 0.104 1.834
F 2.955 -2.138 -1.245
H -0.550 -0.568 -1.552
F 0.865 -2.595 -0.978
H 0.999 1.152 0.509
C -1.202 1.034 0.628
F 1.902 -1.431 0.494
H -1.383 2.064 0.941
C 0.281 0.044 -1.227
N 0.263 1.457 -1.472
H -0.456 0.370 2.548
H -1.069 -0.929 1.532
C 1.804 -1.652 -0.821
C 0.116 0.961 -0.088
H -2.193 0.161 2.347
SMILES: CC[C@@H]1N[C@H]1OC(F)(F)F

19
C5H11NOS
C -1.055 0.219 -2.748
H -1.994 0.562 -2.319
H -1.315 2.170 0.395
N -1.200 1.166 0.332
H 1.245 -2.223 2.364
H -0.761 -1.260 1.193
H 0.605 1.640 -0.875
H 1.996 -0.631 2.394
H -0.503 -0.476 2.738
C -0.003 0.714 1.058
O 1.263 -0.815 -2.011
H -1.237 -0.518 -3.525
C 0.018 0.851 -0.415
C 1.302 -1.268 1.845
C -0.073 -0.619 1.745
H 1.721 -1.442 0.854
S -0.099 -0.594 -1.465
H 0.560 1.478 1.584
H -0.469 1.046 -3.145
SMILES: CC[C@@H]1N[C@@H]1[S@@](C)=O

19
C5H11NOS
H -1.402 -1.455 1.924
H 0.117 -1.507 1.045
C -0.441 0.631 -0.663
H 0.490 0.271 -3.191
C -0.603 -0.836 1.511
H 2.271 0.380 -3.056
C 0.062 -0.035 2.624
N -1.470 -0.375 -0.907
H 1.268 1.796 -2.641
C 1.321 0.708 -2.641
H -0.646 0.645 3.098
H 0.886 0.562 2.232
S 1.265 0.114 -0.947
H -1.993 0.717 0.851
H 0.462 -0.693 3.394
H -0.976 -1.260 -1.049
O 1.229 -1.371 -1.031
C -1.205 0.074 0.473
H -0.636 1.633 -1.027
SMILES: CC[C@@H]1N[C@@H]1[S@](C)=O

19
C5H11NOS
H 1.846 -0.210 2.670
H -0.913 -0.336 1.424
O 1.830 1.832 0.753
C -1.410 -0.445 -1.380
H 0.165 1.084 -1.116
N 0.696 -0.701 -0.003
H -1.769 -1.285 -0.783
C 1.254 0.631 3.025
H -0.634 -0.100 -3.373
H -1.799 -1.420 -3.279
C -0.978 -0.931 -2.757
H 1.868 1.313 3.606
C -0.271 0.207 -0.650
H 0.407 0.291 3.619
H -2.232 0.268 -1.469
C -0.159 0.150 0.816
H 1.613 -0.253 -0.045
H -0.160 -1.644 -2.664
S 0.646 1.550 1.607
SMILES: CC[C@@H]1N[C@H]1[S@@](C)=O